**Conformers (computed, isolated molecules, atoms numbered as in the SMILES, hydrogens last, ±0.4 kJ/mol)**

**C[S@@](=O)CC[C@H](Cl)[Si](C)(C)C**

{"conformer": "1", "shape": "C1-S2-C4-C5 -171°; S2-C4-C5-C6 -65°; C4-C5-C6-Cl7 -62°; C5-C6-Si8-C9 59°", "energy_above_the_lowest_kj_per_mol": 0.00}
{"conformer": "2", "shape": "C1-S2-C4-C5 -69°; S2-C4-C5-C6 -168°; C4-C5-C6-Cl7 -63°; C5-C6-Si8-C9 -63°", "energy_above_the_lowest_kj_per_mol": 3.69}
{"conformer": "3", "shape": "C1-S2-C4-C5 -78°; S2-C4-C5-C6 -83°; C4-C5-C6-Cl7 -69°; C5-C6-Si8-C9 59°", "energy_above_the_lowest_kj_per_mol": 5.11}
{"conformer": "4", "shape": "C1-S2-C4-C5 -172°; S2-C4-C5-C6 -176°; C4-C5-C6-Cl7 -60°; C5-C6-Si8-C9 63°", "energy_above_the_lowest_kj_per_mol": 5.21}
{"conformer": "5", "shape": "C1-S2-C4-C5 -176°; S2-C4-C5-C6 174°; C4-C5-C6-Cl7 64°; C5-C6-Si8-C9 -45°", "energy_above_the_lowest_kj_per_mol": 5.53}

**C[S@@](=O)CC[C@@H](Cl)c1ccc(C#N)cc1**

{"conformer": "1", "shape": "C1-S2-C4-C5 -60°; S2-C4-C5-C6 -66°; C4-C5-C6-Cl7 180°; C5-C6-C8-C9 107°", "energy_above_the_lowest_kj_per_mol": 0.00}
{"conformer": "2", "shape": "C1-S2-C4-C5 -167°; S2-C4-C5-C6 83°; C4-C5-C6-Cl7 67°; C5-C6-C8-C9 106°", "energy_above_the_lowest_kj_per_mol": 0.37}
{"conformer": "3", "shape": "C1-S2-C4-C5 -102°; S2-C4-C5-C6 67°; C4-C5-C6-Cl7 62°; C5-C6-C8-C9 91°", "energy_above_the_lowest_kj_per_mol": 3.30}
{"conformer": "4", "shape": "C1-S2-C4-C5 -168°; S2-C4-C5-C6 -62°; C4-C5-C6-Cl7 -179°; C5-C6-C8-C9 -65°", "energy_above_the_lowest_kj_per_mol": 3.52}
{"conformer": "5", "shape": "C1-S2-C4-C5 -174°; S2-C4-C5-C6 175°; C4-C5-C6-Cl7 62°; C5-C6-C8-C9 110°", "energy_above_the_lowest_kj_per_mol": 4.20}